Conformers, calculated (gas phase, atoms numbered as in the SMILES, hydrogens last, ±0.4 kJ/mol)

**CN(CC(F)F)C(=O)CCO**

conformer: shape | energy above the lowest (kJ/mol)
1: C1-N2-C3-C4 -100°; N2-C3-C4-F5 179°; C1-N2-C7-O8 180°; N2-C7-C9-C10 -178°; C7-C9-C10-O11 62°; hydrogen bond O11-H···O8 2.11 Å | 0.0
2: C1-N2-C3-C4 -91°; N2-C3-C4-F5 179°; C1-N2-C7-O8 172°; N2-C7-C9-C10 -178°; C7-C9-C10-O11 -62°; hydrogen bond O11-H···O8 2.09 Å | 0.4
3: C1-N2-C3-C4 -72°; N2-C3-C4-F5 66°; C1-N2-C7-O8 176°; N2-C7-C9-C10 179°; C7-C9-C10-O11 -62°; hydrogen bond O11-H···O8 2.10 Å | 7.4
4: C1-N2-C3-C4 -76°; N2-C3-C4-F5 -65°; C1-N2-C7-O8 -1°; N2-C7-C9-C10 -179°; C7-C9-C10-O11 -63°; hydrogen bond O11-H···O8 2.08 Å | 7.6
5: C1-N2-C3-C4 -90°; N2-C3-C4-F5 178°; C1-N2-C7-O8 171°; N2-C7-C9-C10 180°; C7-C9-C10-O11 -180° | 12.9

**c1ccc2nc(CC[C@H]3CC[C@H]4S[C@H]4C3)ccc2c1**

1: N5-C6-C7-C8 103°; C6-C7-C8-C9 -57°; C7-C8-C9-C10 180° | 0.0
2: N5-C6-C7-C8 62°; C6-C7-C8-C9 58°; C7-C8-C9-C10 65° | 3.1
3: N5-C6-C7-C8 -45°; C6-C7-C8-C9 -57°; C7-C8-C9-C10 -179° | 3.1
4: N5-C6-C7-C8 -90°; C6-C7-C8-C9 -175°; C7-C8-C9-C10 177° | 5.3
5: N5-C6-C7-C8 -117°; C6-C7-C8-C9 78°; C7-C8-C9-C10 171° | 6.7